Geometry, computed (gas phase, Å, at the energy minimum)

22
C6H12NO2P
C -1.456 1.169 0.103
H -2.103 2.042 0.191
C 0.445 -0.262 -1.531
H 1.141 2.404 -0.546
H -1.894 -3.107 1.217
C -1.016 -2.628 1.633
C 0.657 -1.192 0.887
H -0.138 -1.160 -1.726
O -0.442 -1.874 0.555
H -0.706 1.219 0.895
C 0.452 2.568 -1.374
H -2.070 0.280 0.239
N 2.345 0.197 -0.109
H -1.286 -1.962 2.448
P -0.732 1.186 -1.588
H 1.028 2.702 -2.288
H -0.119 3.480 -1.197
O 1.159 -1.212 1.982
H -0.305 -3.366 1.994
H 2.679 0.009 0.839
C 1.223 -0.387 -0.268
H 1.137 -0.106 -2.358

Structure: COC(=O)C(=N)CP(C)C

30
C8H18N2O2
C 1.268 -1.190 1.726
H 1.760 -1.949 1.115
N -0.998 -0.259 0.028
H 0.530 2.175 1.413
C -2.951 0.174 -1.225
H -2.762 1.246 -1.229
H -3.569 -0.086 -0.352
H -2.391 -2.221 -2.221
C 0.638 1.217 1.922
H 2.715 1.554 0.208
H 0.783 -0.878 -0.827
C 1.242 0.155 1.004
C -1.918 -1.975 -1.271
H 1.822 -1.100 2.661
H 1.288 1.361 2.786
H 0.258 -1.529 1.949
H -2.553 -2.314 -0.444
H 1.437 1.845 -2.686
C 0.402 -0.012 -0.284
O -0.143 2.196 -1.097
C 2.671 0.555 0.641
H -0.965 -2.497 -1.214
O 1.437 1.029 -2.170
H -1.381 0.620 0.363
H -3.500 -0.088 -2.127
H 3.109 -0.143 -0.074
N -1.687 -0.539 -1.224
H 3.287 0.554 1.540
C 0.512 1.190 -1.207
H -0.339 0.908 2.296

Structure: CN(C)N[C@@H](C(=O)O)C(C)(C)C

16
C3H7O5P
O -0.883 -1.353 0.813
C 1.576 1.375 -0.712
O -1.375 1.148 0.562
O 1.127 0.015 -0.754
O -3.159 -0.673 0.233
C 0.455 -1.296 1.105
H 2.422 -0.678 0.736
O -1.480 -0.463 -1.470
H 0.992 1.927 0.022
H -3.622 -0.128 0.873
H 1.418 1.786 -1.703
H -0.540 -0.345 -1.678
H 0.717 -1.878 1.973
H 2.638 1.406 -0.466
C 1.391 -0.659 0.407
P -1.676 -0.184 0.060

Structure: CO/C=C\OP(=O)(O)O

26
C9H13NO2Si
H 0.105 -2.885 0.744
C 0.693 -0.041 -1.045
H -0.652 0.017 2.514
H -2.097 1.062 2.596
O 1.538 1.440 2.264
H 1.755 2.106 -2.364
Si 1.788 1.453 -1.039
C -0.332 -0.201 -1.985
H -1.557 -4.163 -0.437
H -0.662 1.418 3.602
H 3.173 1.071 -0.701
H -2.367 -3.583 -1.772
C 1.192 2.703 0.253
H 0.358 3.279 -0.142
H -0.469 0.540 -2.763
C 0.828 -1.035 -0.066
O -0.557 1.863 1.575
H 1.607 -0.952 0.682
C -1.184 -1.296 -1.954
H 2.019 3.366 0.501
H -1.969 -1.394 -2.693
C 0.780 1.957 1.478
C -1.036 -2.276 -0.971
N -1.922 -3.348 -0.900
C -0.019 -2.132 -0.024
C -1.015 1.034 2.648

Structure: COC(=O)C[SiH2]c1ccc(N)cc1

41
C18H19NO3
H -2.412 -3.138 1.186
N -5.433 -0.469 1.460
C 3.019 2.388 -3.122
C -0.858 -1.707 3.429
C -1.968 -0.464 0.127
H -0.342 1.814 0.196
H -2.188 0.544 -0.228
H -6.726 -1.796 1.284
H -3.738 -1.728 -0.217
O 1.766 1.689 -1.276
H 2.710 -0.778 -1.921
H -3.478 -2.442 2.402
C 4.304 0.832 -4.444
H 4.966 0.633 -5.274
C -1.519 -1.487 2.229
O 1.291 2.297 1.360
C 3.881 -0.201 -3.623
H -1.500 -1.002 -0.702
H 1.518 0.706 3.127
H 2.670 3.388 -2.910
C 0.240 -0.911 3.744
C 2.600 1.342 -2.299
H 4.212 -1.213 -3.811
C 3.027 0.042 -2.547
H 2.213 0.178 0.070
H 4.187 2.945 -4.819
O -5.789 -1.777 1.079
H -1.196 -2.471 4.115
H -3.873 0.747 1.505
C -4.202 -0.244 1.213
C 1.348 0.660 -0.394
C -1.085 -0.494 1.351
H 0.757 -0.089 -0.929
C -3.234 -1.208 0.594
C 0.020 0.299 1.657
C 0.676 0.081 2.869
C 3.866 2.130 -4.187
C -2.717 -2.202 1.662
H 0.758 -1.056 4.681
H 1.712 2.833 0.682
C 0.514 1.331 0.681

Structure: O/N=C\[C@@H]1Cc2cccc([C@@H](O)COc3ccccc3)c2C1